**Computed dissociation curves (gas phase, molecules kept rigid in the shapes that they have in contact, zero with the same shapes far apart, ±0.4 kJ/mol)**

C=C[P@@H]CS and furan (c1ccoc1), S···C:

{"distance_angstrom": 3.39, "energy_kj_per_mol": -9}
{"distance_angstrom": 3.59, "energy_kj_per_mol": -14}
{"distance_angstrom": 3.79, "energy_kj_per_mol": -15}
{"distance_angstrom": 3.99, "energy_kj_per_mol": -14}
{"distance_angstrom": 4.19, "energy_kj_per_mol": -13}
{"distance_angstrom": 4.49, "energy_kj_per_mol": -11}
{"distance_angstrom": 4.79, "energy_kj_per_mol": -8}
{"distance_angstrom": 5.29, "energy_kj_per_mol": -5}
{"distance_angstrom": 5.79, "energy_kj_per_mol": -4}
{"distance_angstrom": 6.79, "energy_kj_per_mol": -1}
{"distance_angstrom": 7.79, "energy_kj_per_mol": -1}
{"distance_angstrom": 9.79, "energy_kj_per_mol": 0}

C=CC(=S)CBr and benzene (c1ccccc1), Br···C:

{"distance_angstrom": 3.72, "energy_kj_per_mol": -11}
{"distance_angstrom": 3.92, "energy_kj_per_mol": -19}
{"distance_angstrom": 4.12, "energy_kj_per_mol": -21}
{"distance_angstrom": 4.32, "energy_kj_per_mol": -20}
{"distance_angstrom": 4.52, "energy_kj_per_mol": -18}
{"distance_angstrom": 4.82, "energy_kj_per_mol": -14}
{"distance_angstrom": 5.12, "energy_kj_per_mol": -11}
{"distance_angstrom": 5.62, "energy_kj_per_mol": -7}
{"distance_angstrom": 6.12, "energy_kj_per_mol": -4}
{"distance_angstrom": 7.12, "energy_kj_per_mol": -2}
{"distance_angstrom": 8.12, "energy_kj_per_mol": -1}
{"distance_angstrom": 10.12, "energy_kj_per_mol": 0}

methyl formate (COC=O) and hydrogen ([H][H]), O···H:

{"distance_angstrom": 2.24, "energy_kj_per_mol": -1}
{"distance_angstrom": 2.44, "energy_kj_per_mol": -3}
{"distance_angstrom": 2.64, "energy_kj_per_mol": -4}
{"distance_angstrom": 2.84, "energy_kj_per_mol": -3}
{"distance_angstrom": 3.04, "energy_kj_per_mol": -3}
{"distance_angstrom": 3.34, "energy_kj_per_mol": -2}
{"distance_angstrom": 3.64, "energy_kj_per_mol": -2}
{"distance_angstrom": 4.14, "energy_kj_per_mol": -1}
{"distance_angstrom": 4.64, "energy_kj_per_mol": 0}
{"distance_angstrom": 5.64, "energy_kj_per_mol": 0}
{"distance_angstrom": 6.64, "energy_kj_per_mol": 0}
{"distance_angstrom": 8.64, "energy_kj_per_mol": 0}